A distorted molecule: calculated positions (Å) and forces (eV/Å, ±0.009); atoms in the order of the SMILES, hydrogens last

**Nc1ccc(/C=C/C=N/Cc2ccccc2)cc1**

Energy above the relaxed shape: 1.85 eV

34
positions, forces
N -6.26 2.26 2.58 2.25 0.74 -3.44
C -4.93 2.09 2.08 0.55 0.64 -0.81
C -4.17 0.94 2.40 -0.48 1.54 -0.99
C -2.91 0.74 1.85 -0.45 -0.60 1.07
C -2.26 1.66 1.06 -1.07 0.65 0.17
C -0.91 1.55 0.53 -1.28 -3.06 1.96
C -0.09 0.49 0.69 -1.48 -1.33 1.33
C 1.20 0.45 0.11 2.01 -0.33 -1.10
N 1.99 -0.58 0.22 0.03 1.50 -0.15
C 3.33 -0.42 -0.46 -2.04 -0.72 3.99
C 3.47 -1.51 -1.33 -0.21 -4.42 -1.21
C 3.08 -2.84 -1.07 -0.60 -0.03 1.37
C 3.37 -3.92 -1.91 -1.86 -0.17 2.12
C 4.00 -3.64 -3.07 1.63 -3.39 -2.23
C 4.50 -2.39 -3.34 0.12 -1.49 -3.10
C 4.09 -1.42 -2.52 3.33 6.11 -1.23
C -3.04 2.81 0.80 1.40 0.12 -1.13
C -4.31 3.06 1.19 -2.08 -1.62 2.46
H -6.50 3.21 2.64 -0.38 0.71 0.23
H -6.38 1.77 3.39 -0.70 -1.50 2.84
H -4.60 0.23 3.05 -0.27 -0.82 0.56
H -2.45 -0.16 2.17 0.57 -0.56 -0.04
H -0.66 2.35 -0.03 1.35 2.54 -1.90
H -0.37 -0.46 1.29 0.27 1.77 -0.96
H 1.49 1.33 -0.51 -0.11 -0.38 0.43
H 4.04 -0.47 0.38 -0.02 0.10 -0.41
H 3.41 0.47 -0.96 0.24 2.42 -1.15
H 2.50 -3.01 -0.17 0.14 -0.08 0.05
H 3.00 -4.94 -1.59 0.59 1.32 -0.68
H 4.22 -4.53 -3.73 -0.16 1.40 0.60
H 5.05 -2.27 -4.34 -0.76 0.26 1.77
H 4.56 -0.35 -2.76 -1.14 -1.97 0.31
H -2.55 3.52 0.16 0.16 0.70 -0.35
H -4.88 3.97 1.02 0.46 -0.05 -0.40

Bond to hydrogen, length, relaxed length, force on H away from its neighbour:
N1–H19 0.98 1.01 0.79
N1–H20 0.95 1.00 3.27
C3–H21 1.05 1.09 1.01
C4–H22 1.06 1.08 0.71
C6–H23 1.01 1.08 3.41
C7–H24 1.16 1.07 -2.01
C8–H25 1.11 1.10 -0.57
C10–H26 1.10 1.09 -0.33
C10–H27 1.02 1.09 2.68
C12–H28 1.08 1.08 -0.02
C13–H29 1.13 1.09 -1.58
C14–H30 1.13 1.08 -1.48
C15–H31 1.15 1.08 -1.88
C16–H32 1.19 1.08 -2.28
C17–H33 1.07 1.08 0.74
C18–H34 1.09 1.07 -0.22